# Conformers (computed, isolated molecules, atoms numbered as in the SMILES, hydrogens last, ±0.4 kJ/mol)

## CO/C(CC(C)C)=N\C[S@@](C)=O

{"conformer": "1", "shape": "C1-O2-C3-C4 15°; O2-C3-C4-C5 78°; C3-C4-C5-C6 -175°; C3-N8-C9-S10 -96°; N8-C9-S10-C11 -60°", "delta_e_kj_per_mol": 0.0}
{"conformer": "2", "shape": "C1-O2-C3-C4 48°; O2-C3-C4-C5 59°; C3-C4-C5-C6 -178°; C3-N8-C9-S10 90°; N8-C9-S10-C11 -173°", "delta_e_kj_per_mol": 3.1}
{"conformer": "3", "shape": "C1-O2-C3-C4 1°; O2-C3-C4-C5 171°; C3-C4-C5-C6 166°; C3-N8-C9-S10 83°; N8-C9-S10-C11 67°", "delta_e_kj_per_mol": 3.7}
{"conformer": "4", "shape": "C1-O2-C3-C4 26°; O2-C3-C4-C5 72°; C3-C4-C5-C6 65°; C3-N8-C9-S10 81°; N8-C9-S10-C11 67°", "delta_e_kj_per_mol": 4.0}
{"conformer": "5", "shape": "C1-O2-C3-C4 24°; O2-C3-C4-C5 73°; C3-C4-C5-C6 -173°; C3-N8-C9-S10 157°; N8-C9-S10-C11 64°", "delta_e_kj_per_mol": 5.7}

## CC(=O)NC[C@@H](O)[C@@H](O)C(N)=O

{"conformer": "1", "shape": "C1-C2-N4-C5 178°; C2-N4-C5-C6 -92°; N4-C5-C6-O7 -60°; C5-C6-O7-H20 169°; C5-C6-C8-O9 54°; hydrogen bond O7-H···O12 1.88 Å; hydrogen bond O9-H···O3 1.80 Å", "delta_e_kj_per_mol": 0.0}
{"conformer": "2", "shape": "C1-C2-N4-C5 178°; C2-N4-C5-C6 71°; N4-C5-C6-O7 -80°; C5-C6-O7-H20 31°; C5-C6-C8-O9 46°; hydrogen bond O7-H···O3 1.79 Å; hydrogen bond O9-H···O12 1.93 Å; hydrogen bond N11-H···O7 2.01 Å", "delta_e_kj_per_mol": 9.0}
{"conformer": "3", "shape": "C1-C2-N4-C5 177°; C2-N4-C5-C6 73°; N4-C5-C6-O7 -79°; C5-C6-O7-H20 27°; C5-C6-C8-O9 46°; hydrogen bond O7-H···O3 1.80 Å; hydrogen bond O9-H···O12 1.93 Å; hydrogen bond N11-H···O7 2.02 Å", "delta_e_kj_per_mol": 9.0}
{"conformer": "4", "shape": "C1-C2-N4-C5 -173°; C2-N4-C5-C6 -73°; N4-C5-C6-O7 78°; C5-C6-O7-H20 -30°; C5-C6-C8-O9 53°; hydrogen bond O7-H···O3 1.76 Å; hydrogen bond O9-H···O12 1.90 Å; hydrogen bond N11-H···O7 1.97 Å", "delta_e_kj_per_mol": 15.5}
{"conformer": "5", "shape": "C1-C2-N4-C5 174°; C2-N4-C5-C6 99°; N4-C5-C6-O7 153°; C5-C6-O7-H20 165°; C5-C6-C8-O9 60°; hydrogen bond O7-H···O12 1.84 Å; hydrogen bond O9-H···O3 1.76 Å", "delta_e_kj_per_mol": 19.0}

## CC(=O)NC[C@@H](O)[C@H](O)C(N)=O

{"conformer": "1", "shape": "C1-C2-N4-C5 178°; C2-N4-C5-C6 -99°; N4-C5-C6-O7 -58°; C5-C6-O7-H20 164°; C5-C6-C8-O9 -163°; hydrogen bond O7-H···O9 2.05 Å; hydrogen bond O9-H···O12 1.94 Å; hydrogen bond N11-H···O3 1.86 Å", "delta_e_kj_per_mol": 0.0}
{"conformer": "2", "shape": "C1-C2-N4-C5 -179°; C2-N4-C5-C6 68°; N4-C5-C6-O7 -84°; C5-C6-O7-H20 35°; C5-C6-C8-O9 -178°; hydrogen bond O7-H···O3 1.83 Å; hydrogen bond O9-H···O7 2.12 Å", "delta_e_kj_per_mol": 4.9}
{"conformer": "3", "shape": "C1-C2-N4-C5 -176°; C2-N4-C5-C6 -67°; N4-C5-C6-O7 84°; C5-C6-O7-H20 -41°; C5-C6-C8-O9 67°; hydrogen bond O7-H···O3 1.78 Å; hydrogen bond O9-H···O12 1.94 Å; hydrogen bond N11-H···O7 2.04 Å", "delta_e_kj_per_mol": 9.6}
{"conformer": "4", "shape": "C1-C2-N4-C5 -179°; C2-N4-C5-C6 71°; N4-C5-C6-O7 105°; C5-C6-O7-H20 78°; C5-C6-C8-O9 66°; hydrogen bond O7-H···O12 1.94 Å; hydrogen bond O9-H···O3 1.81 Å", "delta_e_kj_per_mol": 16.3}
{"conformer": "5", "shape": "C1-C2-N4-C5 178°; C2-N4-C5-C6 89°; N4-C5-C6-O7 136°; C5-C6-O7-H20 78°; C5-C6-C8-O9 68°; hydrogen bond O7-H···O12 1.89 Å; hydrogen bond O9-H···O3 1.73 Å", "delta_e_kj_per_mol": 18.4}

## Clc1cccnc1-c1ccco1

{"conformer": "1", "shape": "N6-C7-C8-C9 2°", "delta_e_kj_per_mol": 0.0}
{"conformer": "2", "shape": "N6-C7-C8-C9 -163°", "delta_e_kj_per_mol": 1.3}

18
Clc1cccnc1-c1ccco1 conformer 1, 0.0 kJ/mol
Cl -1.7732 1.0916 -1.9211
C -0.8554 1.3340 -0.4781
C -0.9362 2.5869 0.1180
C -0.2206 2.8337 1.2751
C 0.5521 1.7997 1.7925
N 0.6350 0.6007 1.2340
C -0.0525 0.3436 0.1057
C 0.1426 -1.0178 -0.3804
C 0.8800 -2.0281 0.1658
C 0.7269 -3.1480 -0.7008
C -0.0869 -2.7357 -1.7055
O -0.4529 -1.4427 -1.5285
H -1.5579 3.3444 -0.3361
H -0.2579 3.7964 1.7623
H 1.1294 1.9406 2.6969
H 1.4502 -1.9580 1.0732
H 1.1607 -4.1255 -0.5925
H -0.4835 -3.2159 -2.5805

18
Clc1cccnc1-c1ccco1 conformer 2, 1.3 kJ/mol
Cl 0.4013 -1.9833 1.8279
C 0.7865 -0.3710 1.3374
C 1.6909 0.3330 2.1181
C 2.0357 1.6212 1.7464
C 1.4534 2.1425 0.5978
N 0.5870 1.4743 -0.1550
C 0.2393 0.2249 0.1907
C -0.7093 -0.4331 -0.7059
C -1.5322 -1.5221 -0.6221
C -2.2337 -1.5948 -1.8613
C -1.7836 -0.5533 -2.6042
O -0.8643 0.1639 -1.9217
H 2.1114 -0.1374 2.9945
H 2.7363 2.2017 2.3274
H 1.6900 3.1444 0.2650
H -1.6368 -2.1819 0.2164
H -2.9676 -2.3235 -2.1552
H -2.0044 -0.2055 -3.5962

## N#CC[C@@H]1C[C@@H]1/C=C/C(N)=O

{"conformer": "1", "shape": "C2-C3-C4-C5 -87°; C5-C6-C7-C8 150°; C7-C8-C9-N10 -180°; C8-C9-N10-H20 4°", "delta_e_kj_per_mol": 0.0}
{"conformer": "2", "shape": "C2-C3-C4-C5 4°; C5-C6-C7-C8 6°; C7-C8-C9-N10 166°; C8-C9-N10-H20 -18°", "delta_e_kj_per_mol": 2.6}
{"conformer": "3", "shape": "C2-C3-C4-C5 -79°; C5-C6-C7-C8 14°; C7-C8-C9-N10 -177°; C8-C9-N10-H20 175°", "delta_e_kj_per_mol": 2.7}
{"conformer": "4", "shape": "C2-C3-C4-C5 149°; C5-C6-C7-C8 -149°; C7-C8-C9-N10 -170°; C8-C9-N10-H20 16°", "delta_e_kj_per_mol": 2.8}
{"conformer": "5", "shape": "C2-C3-C4-C5 31°; C5-C6-C7-C8 177°; C7-C8-C9-N10 -20°; C8-C9-N10-H20 -19°", "delta_e_kj_per_mol": 4.4}

## N#CC[C@@H]1C[C@@H]1/C=C\C(N)=O

{"conformer": "1", "shape": "C2-C3-C4-C5 147°; C5-C6-C7-C8 173°; C7-C8-C9-N10 54°; C8-C9-N10-H20 20°", "delta_e_kj_per_mol": 0.0}
{"conformer": "2", "shape": "C2-C3-C4-C5 14°; C5-C6-C7-C8 161°; C7-C8-C9-N10 -172°; C8-C9-N10-H20 174°", "delta_e_kj_per_mol": 0.0}
{"conformer": "3", "shape": "C2-C3-C4-C5 -86°; C5-C6-C7-C8 156°; C7-C8-C9-N10 -178°; C8-C9-N10-H20 5°", "delta_e_kj_per_mol": 1.1}
{"conformer": "4", "shape": "C2-C3-C4-C5 142°; C5-C6-C7-C8 -172°; C7-C8-C9-N10 133°; C8-C9-N10-H20 -29°", "delta_e_kj_per_mol": 1.4}
{"conformer": "5", "shape": "C2-C3-C4-C5 16°; C5-C6-C7-C8 33°; C7-C8-C9-N10 -119°; C8-C9-N10-H20 24°; hydrogen bond N10-H···N1 2.28 Å", "delta_e_kj_per_mol": 9.8}